**Acidities of C[Si](C)(C)C1=CC1c1ccc(N)cc1, calculated (isolated molecules, 298.15 K, ±0.6 kcal/mol)**

ion formed: atom, deprotonation enthalpy (kcal/mol)
C[Si](C)(C)C1=CC1c1ccc([NH-])cc1: N, 366.4